Calculated geometry and vibrations (gas phase, Å, at the energy minimum)

N#CC[C@@H](C=O)/C=C\CF, C7H8FNO:

18
N#CC[C@@H](C=O)/C=C\CF
N -2.48 1.36 -1.92
C -0.36 -1.78 0.25
H 2.04 0.21 1.30
H -0.09 2.74 -0.39
H 0.71 -3.27 -0.86
H 0.41 -1.77 -1.76
C -1.70 1.61 -1.11
F 1.92 -1.72 -0.44
H 0.72 0.40 -0.80
H -1.30 -0.31 1.40
H -0.96 -2.56 0.69
C 1.30 1.01 1.14
C 0.64 -2.18 -0.78
C -0.69 1.89 -0.09
C 0.21 0.67 0.13
H -1.18 2.16 0.84
O 1.36 2.05 1.73
C -0.56 -0.52 0.64

Frequencies (harmonic, cm-1): 41, 61, 68, 90, 129, 167, 197, 248, 350, 364, 385, 473, 531, 676, 684, 742, 836, 893, 950, 965, 992, 1024, 1041, 1047, 1112, 1140, 1215, 1264, 1275, 1278, 1319, 1370, 1405, 1408, 1436, 1473, 1522, 1700, 1774, 2298, 2990, 3057, 3061, 3079, 3126, 3128, 3157, 3193
Zero-point energy: 363 kJ/mol
Entropy at 298.15 K (vibrations below 60 cm^-1 counted as 60): 434.2 J/(mol K)
Rotational constants (GHz): 1.435, 1.029, 0.687

O=S(=O)(Nc1cccc2csnc12)c1ccc2nsnc2c1, C13H8N4O2S3:

30
O=S(=O)(Nc1cccc2csnc12)c1ccc2nsnc2c1
S -1.41 -0.40 3.28
H 1.75 -3.26 1.93
C 0.92 1.05 -1.48
N 3.08 1.85 -0.62
H 1.34 0.27 -2.10
O -0.73 -0.59 -3.19
C 1.16 2.93 0.11
C 0.99 -2.80 1.33
C -0.08 -2.42 -0.84
H -0.11 -2.64 -1.90
C -0.25 3.12 0.14
H -0.68 3.90 0.74
S -1.51 0.15 -2.26
H -2.10 2.40 -0.63
C -1.00 -1.56 -0.31
H 0.46 -1.74 4.09
N 2.07 3.64 0.79
C -0.95 -1.29 1.09
N -1.80 -0.45 1.70
C -0.43 1.26 -1.42
N -1.99 -0.90 -1.07
H 1.62 -3.70 -0.48
C -0.12 -1.47 3.22
C 1.74 1.90 -0.70
C 0.91 -3.03 -0.02
O -2.69 0.85 -2.63
H -2.68 -0.45 -0.48
C 0.04 -1.91 1.91
S 3.50 3.02 0.40
C -1.02 2.29 -0.62

Frequencies (harmonic, cm-1): 6, 21, 30, 70, 99, 143, 152, 183, 200, 211, 238, 259, 298, 305, 358, 379, 428, 446, 458, 476, 502, 524, 535, 546, 550, 574, 585, 590, 626, 649, 672, 692, 726, 753, 766, 778, 802, 818, 831, 834, 842, 877, 880, 885, 894, 912, 923, 930, 968, 985, 986, 1053, 1075, 1090, 1156, 1170, 1189, 1205, 1249, 1272, 1292, 1317, 1333, 1340, 1394, 1397, 1425, 1440, 1463, 1491, 1504, 1547, 1562, 1583, 1647, 1668, 3193, 3204, 3209, 3220, 3221, 3226, 3244, 3515
Zero-point energy: 527 kJ/mol
Entropy at 298.15 K (vibrations below 60 cm^-1 counted as 60): 553.9 J/(mol K)
Rotational constants (GHz): 0.279, 0.216, 0.168

CC(C)[C@@H]1CC[C@@H]1C(=O)[C@@]1(N(C)C)CCC[C@@H]1Cl, C15H26ClNO:

44
CC(C)[C@@H]1CC[C@@H]1C(=O)[C@@]1(N(C)C)CCC[C@@H]1Cl
H -0.71 0.64 -2.61
C 1.33 -2.45 1.16
H 0.56 2.91 0.08
H -0.13 -3.89 0.42
C -0.51 1.09 -0.42
H 1.08 -1.01 -3.02
C 0.33 0.31 0.57
C 1.71 -0.48 -2.29
H -1.53 2.88 -2.17
C 0.64 -1.58 2.18
H 0.14 3.46 -2.31
C 0.22 -2.88 0.19
C -0.51 2.73 -1.82
N -1.42 -0.04 2.08
H -3.35 0.14 2.78
H -1.29 -1.44 -0.54
Cl -0.19 -2.63 3.39
H -1.78 -2.38 0.86
H 0.02 1.19 2.97
C -0.42 2.62 -0.29
O 1.47 0.63 0.82
C 1.67 1.57 -3.68
H 0.57 -2.89 -0.84
C -0.90 0.68 3.23
H -0.71 0.04 4.09
H 2.70 1.38 -3.97
H 1.02 1.10 -4.43
H -1.54 0.76 -0.37
C -0.41 -0.80 1.36
H 1.50 2.65 -3.74
C -2.72 -0.63 2.34
H 1.54 -0.93 -1.32
C 1.37 1.01 -2.30
C -0.94 -1.88 0.39
H -2.69 -1.48 3.02
H 2.08 -1.84 0.65
H -1.19 3.10 0.30
H -3.19 -0.94 1.41
H 2.75 -0.65 -2.56
H 1.31 -0.94 2.75
H 1.84 -3.29 1.62
H -1.63 1.44 3.52
H 2.01 1.51 -1.56
C -0.09 1.24 -1.93

Frequencies (harmonic, cm-1): 33, 46, 55, 86, 99, 113, 124, 140, 160, 163, 185, 201, 217, 226, 232, 239, 251, 257, 286, 316, 335, 346, 359, 401, 405, 443, 466, 491, 549, 632, 644, 687, 734, 759, 773, 787, 795, 838, 875, 905, 918, 927, 936, 939, 963, 970, 981, 987, 1002, 1012, 1045, 1062, 1079, 1082, 1085, 1113, 1125, 1135, 1155, 1160, 1178, 1180, 1195, 1209, 1231, 1234, 1253, 1256, 1268, 1274, 1275, 1280, 1289, 1308, 1314, 1321, 1337, 1348, 1349, 1365, 1389, 1403, 1405, 1421, 1448, 1478, 1484, 1486, 1491, 1496, 1497, 1499, 1504, 1507, 1512, 1516, 1518, 1523, 1534, 1739, 2987, 3004, 3026, 3026, 3028, 3048, 3068, 3071, 3072, 3073, 3075, 3080, 3084, 3095, 3102, 3106, 3112, 3116, 3117, 3120, 3125, 3129, 3137, 3138, 3148, 3156
Zero-point energy: 1028 kJ/mol
Entropy at 298.15 K (vibrations below 60 cm^-1 counted as 60): 596.5 J/(mol K)
Rotational constants (GHz): 0.676, 0.266, 0.223

CC(C)[C@@H]1CC[C@@H]1C(=O)[C@]1(N(C)C)CCC[C@@H]1Cl, C15H26ClNO:

44
CC(C)[C@@H]1CC[C@@H]1C(=O)[C@]1(N(C)C)CCC[C@@H]1Cl
C -2.04 0.30 2.13
C -0.39 -3.48 1.25
O -1.16 0.71 -0.89
C 1.07 -0.07 -0.59
H 2.55 1.31 0.33
H 0.15 -3.71 -1.33
N -0.27 -2.43 0.26
H 1.71 -1.28 -2.39
C 0.53 3.04 0.48
H -4.00 -0.61 1.80
H -1.26 -1.63 2.62
H 3.05 3.73 -0.35
C 2.68 0.69 -1.81
C 1.26 2.59 -0.78
C -0.42 -0.08 -0.35
H -1.58 -3.40 -1.13
H -0.53 -2.15 -1.80
H 3.57 0.14 -1.53
H -1.65 1.25 1.78
H 1.24 3.16 1.31
C -0.98 -0.77 2.01
H -2.80 -1.15 -0.73
H 2.92 1.39 -2.60
C 1.94 1.24 -0.57
H 1.54 -0.82 0.03
C 2.30 3.65 -1.14
H 1.83 4.63 -1.24
H -2.35 0.44 3.17
H -1.42 -3.81 1.43
H -0.22 2.33 0.79
H -2.88 -2.28 0.63
C 1.49 -0.26 -2.07
C -2.54 -1.28 0.32
H 0.54 2.51 -1.59
C -1.02 -1.21 0.54
H 0.06 -3.18 2.19
C -3.17 -0.20 1.22
C -0.58 -2.95 -1.06
H 2.82 3.43 -2.07
Cl 0.62 -0.27 2.63
H -3.56 0.62 0.62
H 0.76 0.19 -2.74
H 0.04 4.00 0.32
H 0.17 -4.35 0.89

Frequencies (harmonic, cm-1): 35, 44, 70, 79, 99, 104, 117, 135, 147, 159, 185, 187, 213, 232, 249, 255, 266, 274, 294, 317, 341, 362, 380, 410, 431, 443, 467, 490, 512, 582, 628, 669, 756, 758, 768, 783, 806, 866, 872, 908, 926, 931, 936, 944, 963, 975, 980, 1005, 1016, 1024, 1042, 1058, 1076, 1077, 1088, 1098, 1120, 1141, 1152, 1167, 1180, 1191, 1200, 1204, 1225, 1234, 1256, 1260, 1270, 1275, 1281, 1286, 1293, 1313, 1315, 1321, 1339, 1342, 1347, 1364, 1393, 1401, 1408, 1420, 1447, 1477, 1479, 1484, 1487, 1493, 1495, 1497, 1502, 1507, 1511, 1516, 1516, 1518, 1524, 1744, 2948, 2968, 3027, 3031, 3036, 3051, 3053, 3060, 3071, 3071, 3074, 3083, 3087, 3094, 3102, 3102, 3114, 3118, 3120, 3121, 3128, 3131, 3132, 3140, 3142, 3162
Zero-point energy: 1028 kJ/mol
Entropy at 298.15 K (vibrations below 60 cm^-1 counted as 60): 595.5 J/(mol K)
Rotational constants (GHz): 0.556, 0.305, 0.268

CC(C)[C@@H]1CC[C@H]1C(=O)[C@@]1(N(C)C)CCC[C@@H]1Cl, C15H26ClNO:

44
CC(C)[C@@H]1CC[C@H]1C(=O)[C@@]1(N(C)C)CCC[C@@H]1Cl
H 0.19 3.52 1.87
C -1.84 1.01 0.55
O -1.28 -1.08 -1.58
H 2.18 0.93 -2.52
H -2.41 0.96 -0.37
C 1.26 -1.79 -2.16
C -2.72 0.44 1.69
H 1.44 -3.93 -2.44
H 3.05 1.39 0.31
H 0.64 1.83 1.69
C 0.80 -3.44 -0.39
H 1.62 2.16 -1.38
H 0.46 1.07 -2.13
H -2.34 0.74 2.67
C 2.90 0.34 0.05
H -3.79 0.62 1.65
C -1.20 2.39 0.67
H 2.51 -2.25 0.19
H -0.16 -0.15 1.34
H -2.83 -1.42 0.55
H -0.22 -3.55 -0.02
H 1.35 -4.33 -0.10
C -0.50 -0.85 -0.67
H -1.99 -1.67 2.10
H 0.76 -1.31 -2.99
C -0.20 2.50 1.82
Cl 3.02 -1.77 -2.57
H -0.65 2.57 -0.26
C 1.43 -2.17 0.19
C 1.46 1.14 -1.72
H -2.85 3.30 1.72
C 0.79 -3.23 -1.93
H -1.87 4.45 0.81
H 1.10 -1.95 1.21
N 1.60 0.24 -0.59
H -0.68 2.29 2.78
C 1.02 -1.08 -0.81
H -2.99 3.39 -0.04
H 2.91 -0.23 0.98
C -2.20 -0.96 1.31
C -2.29 3.44 0.79
H 3.73 0.02 -0.58
H -0.22 -3.34 -2.33
C -0.98 -0.28 0.64

Frequencies (harmonic, cm-1): 23, 40, 53, 74, 96, 111, 114, 138, 160, 171, 180, 216, 224, 234, 241, 244, 254, 262, 271, 315, 325, 343, 372, 394, 403, 451, 489, 539, 542, 592, 628, 681, 710, 727, 775, 802, 808, 866, 878, 902, 915, 927, 933, 944, 957, 970, 982, 984, 1003, 1040, 1050, 1058, 1068, 1083, 1098, 1115, 1128, 1135, 1152, 1164, 1181, 1181, 1210, 1220, 1228, 1230, 1250, 1257, 1258, 1263, 1267, 1282, 1284, 1309, 1329, 1338, 1343, 1350, 1361, 1363, 1385, 1403, 1407, 1422, 1447, 1476, 1485, 1486, 1490, 1495, 1496, 1500, 1505, 1507, 1512, 1517, 1518, 1521, 1534, 1744, 2986, 3005, 3019, 3026, 3030, 3043, 3058, 3061, 3066, 3067, 3068, 3076, 3087, 3097, 3101, 3107, 3108, 3109, 3111, 3115, 3120, 3123, 3126, 3136, 3140, 3153
Zero-point energy: 1028 kJ/mol
Entropy at 298.15 K (vibrations below 60 cm^-1 counted as 60): 597.3 J/(mol K)
Rotational constants (GHz): 0.668, 0.263, 0.223

O=C1CC[C@@H](C(F)(F)F)C[C@@H]1S, C7H9F3OS:

21
O=C1CC[C@@H](C(F)(F)F)C[C@@H]1S
C 0.22 -0.66 -1.55
H 1.21 1.84 -0.46
C 0.09 -0.28 0.95
F 0.08 -2.07 2.49
C -0.45 1.13 0.72
H -1.38 -1.26 -0.26
C -0.29 -1.19 -0.21
F -0.06 -0.08 3.30
H 0.09 -2.20 -0.05
C -0.11 0.81 -1.75
C 0.13 1.72 -0.57
C -0.41 -0.85 2.26
H -0.31 2.69 -0.80
H -1.54 1.09 0.65
S 2.04 -0.86 -1.61
H -0.20 1.78 1.56
F -1.75 -0.95 2.28
H -0.21 -1.22 -2.37
H 1.18 -0.24 1.06
H 2.19 -0.38 -2.85
O -0.52 1.20 -2.81

Frequencies (harmonic, cm-1): 56, 65, 93, 152, 160, 204, 224, 246, 297, 328, 383, 420, 463, 497, 534, 563, 579, 663, 706, 735, 776, 829, 874, 912, 939, 981, 990, 1054, 1087, 1138, 1149, 1162, 1194, 1226, 1246, 1279, 1285, 1300, 1314, 1343, 1367, 1374, 1393, 1433, 1473, 1496, 1514, 1770, 2704, 3044, 3047, 3053, 3061, 3105, 3111, 3112, 3129
Zero-point energy: 411 kJ/mol
Entropy at 298.15 K (vibrations below 60 cm^-1 counted as 60): 446.2 J/(mol K)
Rotational constants (GHz): 1.376, 0.516, 0.445